Computed positions (Å), relaxed positions (Å), forces (eV/Å, ±0.009) and work on the way back, half of force times distance (eV), distorted molecules. Atoms in the order of the SMILES, hydrogens last

# COCCC(O)(O)C1CC1

atom x y z x0 y0 z0 Fx Fy Fz work
C1 -0.225 3.538 0.665 -0.264 3.530 0.703 -3.186 -1.401 1.584 0.098
O2 0.206 2.199 0.589 0.198 2.200 0.598 -0.111 -0.711 0.176 0.001
C3 -0.612 1.285 1.380 -0.595 1.309 1.373 0.186 1.498 0.787 0.017
C4 -0.156 -0.127 1.150 -0.121 -0.107 1.131 1.551 0.613 -0.674 0.040
C5 -0.275 -0.565 -0.300 -0.277 -0.568 -0.314 -0.510 -0.735 -0.638 0.006
O6 -1.623 -0.370 -0.652 -1.640 -0.352 -0.644 -0.994 0.070 0.190 0.010
O7 0.513 0.172 -1.176 0.557 0.151 -1.182 0.734 0.105 -0.011 0.015
C8 0.059 -2.055 -0.440 0.057 -2.032 -0.457 -0.013 1.914 -0.658 0.028
C9 1.464 -2.438 -0.610 1.481 -2.475 -0.599 0.594 -2.592 1.015 0.059
C10 0.555 -2.577 -1.766 0.546 -2.567 -1.773 -0.299 0.959 -0.514 0.008
H11 -1.326 3.608 0.343 -1.291 3.616 0.339 1.522 0.086 0.154 0.027
H12 -0.200 3.887 1.704 -0.225 3.871 1.741 0.047 -0.044 0.027 0.000
H13 0.393 4.146 0.112 0.389 4.151 0.097 1.286 1.101 -1.489 0.011
H14 -1.659 1.418 1.092 -1.645 1.411 1.086 0.075 -0.023 -0.007 0.001
H15 -0.498 1.599 2.463 -0.496 1.567 2.433 -0.150 -0.458 -1.012 0.022
H16 -0.679 -0.818 1.769 -0.703 -0.774 1.770 -0.523 -0.379 0.522 -0.002
H17 0.920 -0.191 1.389 0.929 -0.206 1.406 -0.388 -0.049 0.083 -0.001
H18 -1.780 -0.678 -1.552 -1.745 -0.640 -1.555 0.359 0.011 0.193 0.006
H19 0.556 1.087 -0.853 0.545 1.068 -0.877 -0.143 -0.276 0.034 0.003
H20 -0.630 -2.661 0.085 -0.604 -2.670 0.113 -0.319 -0.618 0.581 0.007
H21 1.767 -3.383 -0.131 1.775 -3.388 -0.106 -0.096 0.545 -0.205 -0.004
H22 2.237 -1.727 -0.635 2.228 -1.697 -0.640 0.513 0.979 -0.084 0.013
H23 0.698 -1.851 -2.555 0.700 -1.856 -2.569 -0.134 -0.054 0.033 0.000
H24 0.197 -3.531 -2.073 0.200 -3.545 -2.074 -0.003 -0.541 -0.088 0.004

Sum of the work: 0.367 eV. Energy above the relaxed shape: 0.364 eV

# C[S@@](=O)[C@H](O)CC(=O)Cc1ccco1

atom x y z x0 y0 z0 Fx Fy Fz work
C1 1.554 3.624 -1.596 1.630 3.499 -1.505 5.826 -7.021 6.908 0.975
S2 0.422 2.362 -0.818 0.365 2.435 -0.828 3.506 9.239 8.963 0.192
O3 0.022 1.520 -1.752 -0.023 1.472 -1.899 -4.708 -8.907 -10.738 1.109
C4 1.565 1.328 0.221 1.460 1.491 0.336 -3.480 6.804 5.170 1.035
O5 2.793 1.245 -0.094 2.750 1.285 -0.129 4.548 -3.756 -3.656 -0.109
C6 0.778 0.135 0.506 0.697 0.201 0.631 -3.411 1.470 4.198 0.449
C7 0.896 -0.837 -0.534 0.747 -0.785 -0.526 -14.561 0.451 3.183 1.109
O8 1.825 -1.086 -1.046 1.803 -1.044 -1.069 13.023 -3.020 -6.518 -0.132
C9 -0.465 -1.549 -1.018 -0.535 -1.465 -0.952 -0.961 3.068 5.891 0.357
C10 -1.337 -1.837 0.316 -1.400 -1.853 0.187 -0.971 1.703 -4.797 0.326
C11 -2.617 -1.496 0.634 -2.656 -1.512 0.570 -0.127 0.569 0.552 -0.020
C12 -2.823 -2.159 1.904 -2.912 -2.212 1.794 -7.714 2.031 0.218 0.277
C13 -1.776 -2.881 2.128 -1.788 -2.918 2.062 0.574 -2.583 3.081 -0.057
O14 -0.935 -2.695 1.192 -0.851 -2.712 1.096 5.972 -1.314 -1.679 0.343
H15 2.009 4.128 -0.704 2.043 4.110 -0.704 -0.565 0.106 -0.923 -0.011
H16 2.441 2.916 -1.936 2.401 2.879 -1.951 -1.698 1.634 0.052 0.003
H17 1.179 4.176 -2.262 1.145 4.125 -2.248 -3.182 4.119 -5.049 -0.086
H18 1.579 2.118 1.178 1.507 2.120 1.227 -0.535 -2.004 -1.562 -0.021
H19 2.746 0.377 -0.647 2.743 0.447 -0.622 1.462 1.611 0.730 0.063
H20 1.043 -0.333 1.451 1.170 -0.294 1.482 0.842 -0.200 0.070 0.051
H21 -0.312 0.496 0.922 -0.334 0.423 0.905 2.156 -0.980 -1.912 0.028
H22 -1.033 -0.868 -1.616 -1.066 -0.740 -1.570 -0.215 0.621 -0.202 0.039
H23 -0.274 -2.374 -1.538 -0.264 -2.320 -1.569 0.960 -3.489 -1.901 -0.060
H24 -3.327 -0.857 0.106 -3.317 -0.849 0.041 0.493 -0.237 0.246 -0.006
H25 -3.929 -2.182 2.409 -3.807 -2.192 2.388 3.315 0.065 -0.964 0.212
H26 -1.415 -3.625 2.807 -1.505 -3.586 2.855 -0.551 0.022 0.634 0.040

Sum of the work: 6.107 eV. Energy above the relaxed shape: 5.761 eV

# C=C[C@@H](CC)C[C@H](Br)C=C

atom x y z x0 y0 z0 Fx Fy Fz work
C1 -0.093 2.267 0.647 -0.141 2.226 0.555 -17.712 -7.445 -11.437 1.104
C2 -0.798 1.058 0.066 -0.864 1.198 0.115 -2.524 13.295 0.727 1.032
C3 -0.665 -0.256 0.271 -0.491 -0.246 0.275 12.326 -0.636 -4.446 1.060
C4 -1.408 -0.875 1.146 -1.542 -1.001 1.093 -7.983 -8.463 -0.206 1.073
C5 -1.691 -0.409 2.443 -1.685 -0.479 2.515 1.198 -4.277 4.850 0.328
C6 -0.252 -0.939 -1.146 -0.329 -0.915 -1.097 -6.624 2.384 2.147 0.336
C7 0.681 -0.207 -1.863 0.796 -0.304 -1.916 6.733 -0.579 -2.757 0.488
Br8 0.686 -1.390 -3.771 0.787 -1.145 -3.699 0.021 1.206 1.114 0.189
C9 2.145 -0.539 -1.372 2.143 -0.497 -1.319 -2.875 0.333 -0.653 -0.007
C10 2.846 0.506 -0.913 2.974 0.509 -1.049 3.750 -0.881 -0.942 0.303
H11 -0.413 3.127 0.363 -0.465 3.247 0.414 -2.108 5.261 -1.564 0.331
H12 0.602 2.153 1.064 0.798 2.067 1.070 17.741 -2.854 10.735 1.894
H13 -1.917 1.547 -0.378 -1.802 1.389 -0.402 2.991 -1.923 0.742 0.315
H14 0.671 -0.245 0.671 0.464 -0.296 0.808 -3.195 -0.180 -0.060 0.331
H15 -1.141 -1.972 1.165 -1.267 -2.058 1.115 -0.199 0.950 0.118 -0.031
H16 -2.615 -1.010 0.474 -2.504 -0.941 0.574 2.799 0.417 1.750 0.257
H17 -2.060 0.492 2.491 -2.021 0.556 2.524 -2.097 4.831 0.116 0.116
H18 -0.737 -0.374 3.044 -0.729 -0.521 3.038 -0.737 -0.104 -0.399 0.006
H19 -2.412 -1.122 3.032 -2.403 -1.074 3.079 1.373 1.271 -1.211 0.008
H20 0.003 -1.932 -1.030 -0.131 -1.981 -0.963 0.197 -2.042 0.148 0.042
H21 -1.228 -0.705 -1.646 -1.264 -0.829 -1.653 0.332 -1.407 -0.078 0.082
H22 0.776 0.835 -2.162 0.612 0.748 -2.114 -1.446 -0.154 0.027 0.126
H23 2.292 -1.646 -1.392 2.422 -1.520 -1.087 0.636 1.209 0.551 0.202
H24 3.974 0.231 -0.643 3.939 0.335 -0.597 -2.533 1.065 -0.135 0.097
H25 2.637 1.563 -1.238 2.704 1.531 -1.280 -0.063 -1.276 0.863 0.000

Sum of the work: 9.680 eV. Energy above the relaxed shape: 9.573 eV

# NC(=O)[C@@H]1N[C@@H]1C(=O)O

atom x y z x0 y0 z0 Fx Fy Fz work
N1 -0.697 1.625 1.036 -0.886 1.625 1.000 -15.587 -2.784 4.719 1.388
C2 -1.072 0.282 1.259 -1.190 0.313 1.078 -2.233 1.604 -3.509 0.474
O3 -2.267 -0.192 1.227 -2.309 -0.135 1.240 3.882 2.072 1.022 -0.016
C4 0.065 -0.620 1.033 -0.018 -0.628 0.998 -2.447 -3.780 2.869 0.066
N5 1.370 -0.129 0.923 1.315 -0.072 0.830 -3.480 3.971 -3.866 0.389
C6 0.766 -0.801 -0.251 0.758 -0.855 -0.263 -0.210 -2.523 -1.724 0.079
C7 0.373 -0.103 -1.610 0.446 -0.106 -1.514 4.114 5.602 11.824 0.709
O8 0.507 1.094 -1.530 0.417 1.088 -1.638 -0.979 1.165 -1.971 0.147
O9 0.216 -0.849 -2.512 0.182 -0.965 -2.516 -2.172 -4.915 -8.208 0.338
H10 -1.742 2.284 0.911 -1.653 2.264 0.889 4.619 -2.525 0.462 0.226
H11 0.037 1.954 0.711 0.023 1.883 0.655 8.753 3.213 -3.764 -0.070
H12 -0.286 -1.584 1.652 -0.156 -1.507 1.613 1.580 1.656 -1.431 0.194
H13 2.003 -0.649 1.316 2.006 -0.609 1.340 4.426 -3.615 2.635 -0.034
H14 1.090 -1.868 -0.511 1.105 -1.867 -0.424 -0.386 1.413 0.933 0.038
H15 0.010 -0.297 -3.297 -0.040 -0.427 -3.287 0.118 -0.556 0.010 0.033

Sum of the work: 3.963 eV. Energy above the relaxed shape: 3.948 eV

# N#C[C@@H](Cl)CCl

atom x y z x0 y0 z0 Fx Fy Fz work
N1 1.132 0.135 -2.402 1.070 0.065 -2.396 -0.459 -0.103 2.030 0.024
C2 0.935 0.089 -1.243 0.866 0.004 -1.260 0.860 0.364 -1.890 -0.029
C3 0.785 0.051 0.217 0.594 -0.072 0.174 -7.870 -8.634 -4.700 1.384
Cl4 1.255 1.224 1.056 1.465 1.239 1.014 4.511 6.891 5.214 0.416
C5 -0.874 0.146 0.525 -0.887 0.062 0.487 5.783 -12.042 4.158 0.389
Cl6 -1.839 -1.399 -0.019 -1.770 -1.315 -0.201 0.963 1.219 0.001 0.084
H7 0.791 -1.083 0.470 0.979 -1.012 0.561 1.381 1.874 0.305 0.210
H8 -1.296 0.826 0.152 -1.288 0.975 0.061 -5.702 10.012 -5.588 0.977
H9 -1.054 0.036 1.576 -1.030 0.055 1.562 0.531 0.420 0.470 0.007

Sum of the work: 3.462 eV. Energy above the relaxed shape: 3.157 eV

# O=C(/C=C\[C@@H](O)[C@@H]1CO1)B(O)O

atom x y z x0 y0 z0 Fx Fy Fz work
O1 1.517 -0.459 0.792 1.491 -0.501 0.762 0.723 0.264 0.038 -0.016
C2 0.610 -0.417 1.603 0.544 -0.449 1.549 -2.187 -0.988 -0.771 0.109
C3 -0.780 -0.076 1.139 -0.817 -0.085 1.124 -2.499 1.064 1.132 0.033
C4 -1.339 -0.067 -0.075 -1.245 -0.097 -0.149 10.685 -1.199 -0.898 0.553
C5 -0.388 -0.295 -1.364 -0.445 -0.421 -1.371 -7.508 -10.028 3.795 0.832
O6 -1.383 -0.854 -2.370 -1.356 -0.844 -2.364 2.013 1.246 -1.060 0.030
C7 0.214 0.704 -1.922 0.323 0.799 -1.843 9.380 8.142 3.235 1.026
C8 -0.340 1.711 -2.654 -0.310 1.797 -2.698 -0.714 8.092 -2.307 0.388
O9 0.588 0.860 -3.215 0.582 0.811 -3.249 -0.119 -2.496 -4.129 0.132
B10 0.770 -0.979 3.131 0.865 -0.814 3.081 9.451 0.252 -10.259 0.726
O11 2.087 -1.279 3.306 2.127 -1.191 3.379 -4.633 -2.634 6.910 0.044
O12 -0.087 -0.715 3.903 -0.110 -0.730 4.015 -6.879 0.712 10.065 0.637
H13 -1.612 0.190 1.853 -1.519 0.140 1.915 1.488 -0.599 0.175 0.090
H14 -2.242 0.091 -0.292 -2.281 0.142 -0.358 -7.078 1.255 -1.436 0.217
H15 0.200 -1.207 -1.201 0.284 -1.203 -1.150 0.471 0.665 0.480 0.033
H16 -0.816 -0.677 -3.188 -0.886 -0.771 -3.203 -1.586 -0.752 0.957 0.084
H17 1.174 1.173 -1.359 1.162 1.080 -1.221 -2.373 -1.580 -0.050 0.084
H18 -1.392 1.727 -2.943 -1.346 1.668 -2.978 0.384 -0.377 -0.383 0.027
H19 0.196 2.885 -2.717 0.078 2.806 -2.711 -2.003 -3.261 0.849 0.250
H20 2.659 -1.052 2.702 2.659 -1.173 2.575 4.203 1.657 -5.381 0.241
H21 0.288 -0.944 4.807 0.198 -0.965 4.893 -1.219 0.561 -0.964 0.008

Sum of the work: 5.528 eV. Energy above the relaxed shape: 5.459 eV